Calculated electron affinities of radicals (gas phase, 298.15 K, machine-learned potential, ±2 kJ/mol)

radical	anion	electron affinity (kJ/mol)
[C]#Cc1cccnc1C1CC1	[C-]#Cc1cccnc1C1CC1	323.8